# Calculated molecules in contact (isolated molecules, best geometry found, against the relaxed molecules far apart, from a machine-learned potential, ±0.1 kcal/mol)

pair                                     energy gained on contact (kcal/mol)
c1ccncc1 (pyridine) with N#N (nitrogen)  1.5

13
c1ccncc1 and N#N, energy gained on contact 1.5 kcal/mol
C -0.068 -1.101 0.812
C -1.216 -0.702 0.141
C -1.080 0.019 -1.039
N 0.098 0.355 -1.571
C 1.193 -0.034 -0.913
C 1.164 -0.758 0.273
H -0.132 -1.663 1.732
H -2.199 -0.941 0.520
H -1.956 0.344 -1.585
H 2.138 0.249 -1.357
H 2.087 -1.041 0.758
N 0.525 2.595 1.204
N -0.555 2.675 1.024